Calculated bond dissociation enthalpy by substituent (gas phase, 298.15 K, from a machine-learned potential, ±0.5 kcal/mol)

| substituent | molecule | product | bond dissociation enthalpy (kcal/mol) |
| --- | --- | --- | --- |
| carboxy | O=C(O)c1ccncc1Cl | O=C(O)c1[c]cncc1Cl + [H] | 114.0 |
| tert-butyl | CC(C)(C)c1ccncc1Cl | CC(C)(C)c1[c]cncc1Cl + [H] | 111.0 |
| formyl | O=Cc1ccncc1Cl | O=Cc1[c]cncc1Cl + [H] | 115.4 |
| acetoxy | CC(=O)Oc1ccncc1Cl | CC(=O)Oc1[c]cncc1Cl + [H] | 115.0 |
| acetamido | CC(=O)Nc1ccncc1Cl | CC(=O)Nc1[c]cncc1Cl + [H] | 113.7 |

| substituent | molecule | product | bond dissociation enthalpy (kcal/mol) |
| --- | --- | --- | --- |
| vinyl | C=Cc1ccc2ccc(C(=O)O)nc2c1 | C=Cc1ccc2c[c]c(C(=O)O)nc2c1 + [H] | 116.0 |
| dimethylamino | CN(C)c1ccc2ccc(C(=O)O)nc2c1 | CN(C)c1ccc2c[c]c(C(=O)O)nc2c1 + [H] | 116.1 |
| fluoro | O=C(O)c1ccc2ccc(F)cc2n1 | O=C(O)c1[c]cc2ccc(F)cc2n1 + [H] | 116.3 |
| carbamoyl | NC(=O)c1ccc2ccc(C(=O)O)nc2c1 | NC(=O)c1ccc2c[c]c(C(=O)O)nc2c1 + [H] | 116.1 |
| H | O=C(O)c1ccc2ccccc2n1 | O=C(O)c1[c]cc2ccccc2n1 + [H] | 116.0 |

| substituent | molecule | product | bond dissociation enthalpy (kcal/mol) |
| --- | --- | --- | --- |
| carbamoyl | NC(=O)c1cnc(C(=O)O)cn1 | NC(=O)c1cnc(C(=O)O)[c]n1 + [H] | 110.9 |
| hydroxy | O=C(O)c1cnc(O)cn1 | O=C(O)c1[c]nc(O)cn1 + [H] | 111.2 |
| methoxy | COc1cnc(C(=O)O)cn1 | COc1cnc(C(=O)O)[c]n1 + [H] | 110.6 |
| bromo | O=C(O)c1cnc(Br)cn1 | O=C(O)c1[c]nc(Br)cn1 + [H] | 111.0 |
| acetamido | CC(=O)Nc1cnc(C(=O)O)cn1 | CC(=O)Nc1cnc(C(=O)O)[c]n1 + [H] | 110.5 |